Relaxed molecules: calculated positions (Å); atoms in the order of the SMILES, hydrogens last

## CC(=O)CC(=O)O[C@@H](C)CC#N

C1: at (3.829, -0.630, 0.281)
C2: at (2.441, -0.095, 0.064)
O3: at (1.965, 0.784, 0.742)
C4: at (1.657, -0.725, -1.081)
C5: at (0.308, -0.075, -1.191)
O6: at (0.033, 0.813, -1.953)
O7: at (-0.543, -0.596, -0.291)
C8: at (-1.815, 0.068, -0.168)
C9: at (-2.745, -0.904, 0.516)
C10: at (-1.587, 1.349, 0.635)
C11: at (-2.836, 2.084, 0.817)
N12: at (-3.844, 2.634, 0.946)
H13: at (4.285, -0.134, 1.131)
H14: at (3.792, -1.706, 0.451)
H15: at (4.432, -0.465, -0.612)
H16: at (2.203, -0.582, -2.011)
H17: at (1.561, -1.795, -0.894)
H18: at (-2.168, 0.323, -1.166)
H19: at (-3.727, -0.454, 0.637)
H20: at (-2.844, -1.809, -0.078)
H21: at (-2.357, -1.170, 1.498)
H22: at (-0.871, 1.987, 0.120)
H23: at (-1.172, 1.098, 1.611)

Double bonds: C2=O3, C5=O6
Triple bond: C11#N12

## CSCC(O)(O)OC(C)=O

C1: at (2.554, -2.321, -0.148)
S2: at (0.809, -2.774, -0.186)
C3: at (0.067, -1.262, -0.819)
C4: at (-0.135, -0.205, 0.255)
O5: at (-0.823, -0.687, 1.356)
O6: at (1.091, 0.332, 0.581)
O7: at (-1.005, 0.771, -0.335)
C8: at (-1.199, 1.930, 0.326)
C9: at (-2.241, 2.760, -0.357)
O10: at (-0.606, 2.250, 1.326)
H11: at (2.888, -2.050, -1.147)
H12: at (2.731, -1.503, 0.542)
H13: at (3.091, -3.209, 0.178)
H14: at (-0.912, -1.538, -1.204)
H15: at (0.668, -0.853, -1.628)
H16: at (-0.384, -1.512, 1.602)
H17: at (0.905, 1.022, 1.235)
H18: at (-2.305, 3.727, 0.126)
H19: at (-1.991, 2.872, -1.409)
H20: at (-3.199, 2.248, -0.296)

Double bond: C8=O10

## CN(C)C=C=C[C@@H]1CO1

C1: at (-1.709, -1.276, 0.660)
N2: at (-1.111, -0.518, 1.738)
C3: at (-0.635, -1.351, 2.827)
C4: at (-0.192, 0.451, 1.330)
C5: at (0.042, 0.820, 0.088)
C6: at (0.244, 1.255, -1.133)
C7: at (1.317, 0.733, -2.006)
C8: at (1.907, 1.571, -3.051)
O9: at (0.967, 0.551, -3.386)
H10: at (-2.471, -1.934, 1.069)
H11: at (-0.967, -1.880, 0.120)
H12: at (-2.172, -0.595, -0.050)
H13: at (-1.469, -1.921, 3.233)
H14: at (-0.230, -0.723, 3.617)
H15: at (0.145, -2.054, 2.505)
H16: at (0.336, 0.942, 2.138)
H17: at (-0.385, 2.030, -1.562)
H18: at (1.914, -0.068, -1.588)
H19: at (2.924, 1.383, -3.372)
H20: at (1.546, 2.585, -3.177)

Double bonds: C4=C5, C5=C6

## CC(=O)OCC(=N)OCF

C1: at (-0.352, 3.234, -1.261)
C2: at (-0.291, 1.771, -1.571)
O3: at (-0.382, 1.269, -2.657)
O4: at (-0.113, 1.046, -0.440)
C5: at (-0.047, -0.359, -0.645)
C6: at (0.145, -1.006, 0.697)
N7: at (0.249, -0.463, 1.834)
O8: at (0.200, -2.340, 0.540)
C9: at (0.385, -3.064, 1.737)
F10: at (0.422, -4.366, 1.364)
H11: at (0.569, 3.544, -0.773)
H12: at (-1.174, 3.429, -0.576)
H13: at (-0.493, 3.790, -2.181)
H14: at (0.782, -0.613, -1.304)
H15: at (-0.963, -0.723, -1.107)
H16: at (0.183, 0.544, 1.735)
H17: at (1.329, -2.791, 2.201)
H18: at (-0.453, -2.901, 2.410)

Double bonds: C2=O3, C6=N7

## COC(=O)C/C=C\O[N+](=O)[O-]

C1: at (1.937, 2.151, 2.235)
O2: at (1.063, 1.837, 1.144)
C3: at (0.402, 0.680, 1.276)
O4: at (0.526, -0.057, 2.219)
C5: at (-0.524, 0.459, 0.105)
C6: at (-1.067, -0.932, 0.083)
C7: at (-1.340, -1.614, -1.021)
O8: at (-1.204, -0.981, -2.252)
N9: at (-0.743, -1.849, -3.293)
O10: at (-0.488, -2.983, -2.994)
O11: at (-0.684, -1.290, -4.346)
H12: at (1.366, 2.258, 3.154)
H13: at (2.675, 1.366, 2.363)
H14: at (2.411, 3.087, 1.966)
H15: at (-1.332, 1.190, 0.204)
H16: at (-0.005, 0.707, -0.818)
H17: at (-1.266, -1.412, 1.029)
H18: at (-1.730, -2.618, -1.051)

Double bonds: C3=O4, C6=C7, N9=O10

## CP(C)C(=C=O)CC(F)F

C1: at (-2.477, 0.744, -0.287)
P2: at (-0.677, 1.003, -0.543)
C3: at (-0.266, 1.776, 1.070)
C4: at (-0.030, -0.694, -0.355)
C5: at (-0.636, -1.430, 0.548)
O6: at (-1.258, -2.010, 1.341)
C7: at (1.175, -1.168, -1.121)
C8: at (2.473, -0.912, -0.397)
F9: at (2.602, 0.409, -0.100)
F10: at (2.493, -1.585, 0.783)
H11: at (-2.887, 0.178, -1.121)
H12: at (-2.960, 1.721, -0.264)
H13: at (-2.704, 0.226, 0.646)
H14: at (-0.652, 1.198, 1.912)
H15: at (-0.699, 2.776, 1.100)
H16: at (0.814, 1.864, 1.161)
H17: at (1.125, -2.237, -1.331)
H18: at (1.218, -0.645, -2.077)
H19: at (3.352, -1.212, -0.967)

Double bonds: C4=C5, C5=O6

## C=CO[C@@H](/C=C/CC(C)=O)[S@@](C)=O

C1: at (-0.671, -2.885, 1.787)
C2: at (0.530, -3.021, 1.230)
O3: at (1.103, -2.224, 0.281)
C4: at (0.323, -1.153, -0.200)
C5: at (0.246, 0.008, 0.723)
C6: at (-0.783, 0.855, 0.708)
C7: at (-0.839, 2.137, 1.476)
C8: at (-0.849, 3.346, 0.542)
C9: at (0.284, 3.448, -0.442)
O10: at (-1.736, 4.165, 0.604)
S11: at (1.194, -0.601, -1.738)
C12: at (0.838, -2.086, -2.679)
O13: at (0.340, 0.474, -2.301)
H14: at (-0.975, -3.617, 2.518)
H15: at (-1.346, -2.075, 1.563)
H16: at (1.203, -3.823, 1.489)
H17: at (-0.667, -1.487, -0.524)
H18: at (1.119, 0.191, 1.340)
H19: at (-1.627, 0.641, 0.061)
H20: at (0.035, 2.214, 2.127)
H21: at (-1.740, 2.198, 2.083)
H22: at (1.239, 3.304, 0.065)
H23: at (0.200, 2.651, -1.184)
H24: at (0.258, 4.417, -0.929)
H25: at (1.265, -2.944, -2.164)
H26: at (-0.242, -2.174, -2.780)
H27: at (1.297, -1.960, -3.656)

Double bonds: C1=C2, C5=C6, C8=O10, S11=O13

## N[C@@H](c1ccccc1)C1CC1

N1: at (-0.586, 0.618, 2.132)
C2: at (-0.695, -0.035, 0.828)
C3: at (0.089, 0.739, -0.206)
C4: at (1.358, 1.238, 0.091)
C5: at (2.094, 1.909, -0.879)
C6: at (1.571, 2.090, -2.156)
C7: at (0.308, 1.597, -2.458)
C8: at (-0.428, 0.927, -1.485)
C9: at (-0.179, -1.447, 0.956)
C10: at (-1.113, -2.516, 1.446)
C11: at (-0.673, -2.492, 0.005)
H12: at (-0.986, 1.546, 2.097)
H13: at (-1.101, 0.088, 2.822)
H14: at (-1.733, -0.101, 0.472)
H15: at (1.753, 1.107, 1.089)
H16: at (3.075, 2.294, -0.637)
H17: at (2.145, 2.614, -2.907)
H18: at (-0.108, 1.739, -3.446)
H19: at (-1.414, 0.549, -1.722)
H20: at (0.853, -1.513, 1.271)
H21: at (-0.717, -3.290, 2.085)
H22: at (-2.133, -2.228, 1.658)
H23: at (-1.400, -2.189, -0.735)
H24: at (0.022, -3.248, -0.325)

Aromatic bonds: C3:C4, C3:C8, C4:C5, C5:C6, C6:C7, C7:C8